Reaction thermochemistry, computed (isolated molecules, 298.15 K, ±3 kJ/mol):

reaction: type; reaction enthalpy (kJ/mol); Gibbs energy of reaction (kJ/mol)
- CCC1CCCOCC1 + ClCl -> CCC1CCOCC(Cl)C1 + Cl: chlorination of a saturated carbon; -131.5; -129.8
- CCC1CCCOCC1 + C -> CC + CC1CCCOCC1: exchange of groups with methane; 12.0; 8.3